Calculated acidities (isolated molecules, 298.15 K, from a machine-learned potential, ±0.02 eV):

O=C(NCC(F)(F)F)OCBr:

ion formed: atom | deprotonation enthalpy (eV)
O=C([N-]CC(F)(F)F)OCBr: N | 14.706

O=C(NCC(F)(F)F)OCO:

O=C([N-]CC(F)(F)F)OCO: N | 14.845

O=C(NCC(F)(F)F)OC[N+](=O)[O-]:

O=C([N-]CC(F)(F)F)OC[N+](=O)[O-]: N | 14.571
O=C(NCC(F)(F)F)O[CH-][N+](=O)[O-]: C | 14.796

O=C(NCC(F)(F)F)OCc1ccccc1:

O=C([N-]CC(F)(F)F)OCc1ccccc1: N | 15.015